## Computed isomers (gas phase, 298.15 K)

### C14H16ClN3O3S (±4 kJ/mol)

isomer: ΔH relative to the lowest isomer listed (kJ/mol)
- CC(=O)c1cc(Cl)ccc1NC(=O)N[C@@H]1CS[C@@H](C(C)=O)N1: 0
- CC(C)c1nnc(Cl)cc1/C(=C/c1ncco1)CS(C)(=O)=O: 274
- O=S(=O)(NCC[C@@H](NO)c1ccccc1)c1ccc(Cl)cn1: 281

### C2H4BF3O (±1.4 kJ/mol)

- CBOC(F)(F)F: 0
- BCOC(F)(F)F: 220
- OCBC(F)(F)F: 227

### C6H8O2S (±0.8 kJ/mol)

- C#CC/C=C/S(C)(=O)=O: 0
- C#CC/C=C\S(C)(=O)=O: 13